Heats of reaction, calculated (gas phase, 298.15 K, ±0.5 to 1.3 kcal/mol):

reaction: type; ΔH (kcal/mol)
O=C=NCc1cccs1 + O[N+](=O)[O-] (nitric acid) → O=C=NCc1sccc1[N+](=O)[O-] + O (water): nitration of the aromatic ring with nitric acid; -28.1
O=C=NCc1cccs1 + ClCl (chlorine) → O=C=NCc1cc(Cl)cs1 + Cl (hydrogen chloride): chlorination of the aromatic ring; -27.2
O=C=NCc1cccs1 + ClCl (chlorine) → O=C=NC(Cl)c1cccs1 + Cl (hydrogen chloride): chlorination of a saturated carbon; -27.5
O=C=NCc1cccs1 + O[N+](=O)[O-] (nitric acid) → O=C=NCc1ccc([N+](=O)[O-])s1 + O (water): nitration of the aromatic ring with nitric acid; -25.4
O=C=NCc1cccs1 + C (methane) → CN=C=O + Cc1cccs1 (2-methylthiophene): exchange of groups with methane; 2.6
O=C=NCc1cccs1 + ClCl (chlorine) → O=C=NCc1sccc1Cl + Cl (hydrogen chloride): chlorination of the aromatic ring; -28.1
COC(=O)CC(C(=O)O)C(F)F + C (methane) → COC(=O)CC(C)C(=O)O + FCF: exchange of groups with methane; 6.6
COC(=O)CC(C(=O)O)C(F)F + CO (methanol) → COC(=O)CC(C(=O)OC)C(F)F + O (water): esterification with methanol; -4.8
COC(=O)CC(C(=O)O)C(F)F → COC(=O)CCC(F)F + O=C=O (carbon dioxide): loss of carbon dioxide; -8.5
COC(=O)CC(C(=O)O)C(F)F + CN (methylamine) → CNC(=O)C(CC(=O)OC)C(F)F + O (water): condensation of the acid with methylamine; -9.1
COC(=O)CC(C(=O)O)C(F)F + C (methane) → CCC(C(=O)O)C(F)F + COC=O (methyl formate): exchange of groups with methane; 9.7
COC(=O)CC(C(=O)O)C(F)F + ClCl (chlorine) → COC(=O)CC(C(=O)O)C(F)(F)Cl + Cl (hydrogen chloride): chlorination of a saturated carbon; -27.8
COC(=O)CC(C(=O)O)C(F)F + O (water) → CO (methanol) + O=C(O)CC(C(=O)O)C(F)F: hydrolysis of the C(=O)-O bond; 6.0
COC(=O)CC(C(=O)O)C(F)F + ClCl (chlorine) → COC(=O)C(Cl)C(C(=O)O)C(F)F + Cl (hydrogen chloride): chlorination of a saturated carbon; -22.8
COC(C)n1ccnc1 + ClCl (chlorine) → CC(OCCl)n1ccnc1 + Cl (hydrogen chloride): chlorination of a saturated carbon; -31.4
COC(C)n1ccnc1 + O[N+](=O)[O-] (nitric acid) → COC(C)n1ccnc1[N+](=O)[O-] + O (water): nitration of the aromatic ring with nitric acid; -24.3
COC(C)n1ccnc1 + C (methane) → CC (ethane) + COCn1ccnc1: exchange of groups with methane; 7.8
COC(C)n1ccnc1 + ClCl (chlorine) → COC(C)n1cncc1Cl + Cl (hydrogen chloride): chlorination of the aromatic ring; -25.7
COC(C)n1ccnc1 + ClCl (chlorine) → COC(C)n1cnc(Cl)c1 + Cl (hydrogen chloride): chlorination of the aromatic ring; -28.0
COC(C)n1ccnc1 + O[N+](=O)[O-] (nitric acid) → COC(C)n1cncc1[N+](=O)[O-] + O (water): nitration of the aromatic ring with nitric acid; -25.9
COC(C)n1ccnc1 + ClCl (chlorine) → COC(C)(Cl)n1ccnc1 + Cl (hydrogen chloride): chlorination of a saturated carbon; -29.9
COC(Cc1ccc2c(c1)SCCC2)Cc1cccc(CO)n1 + ClCl (chlorine) → COC(Cc1ccc2c(c1)SC(Cl)CC2)Cc1cccc(CO)n1 + Cl (hydrogen chloride): chlorination of a saturated carbon; -28.1
COC(Cc1ccc2c(c1)SCCC2)Cc1cccc(CO)n1 + O[N+](=O)[O-] (nitric acid) → COC(Cc1cc2c(c([N+](=O)[O-])c1)CCCS2)Cc1cccc(CO)n1 + O (water): nitration of the aromatic ring with nitric acid; -27.0
COC(Cc1ccc2c(c1)SCCC2)Cc1cccc(CO)n1 + C (methane) → CCc1ccc2c(c1)SCCC2 + COCCc1cccc(CO)n1: exchange of groups with methane; 7.9
COC(Cc1ccc2c(c1)SCCC2)Cc1cccc(CO)n1 + ClCl (chlorine) → COC(Cc1ccc2c(c1)SCCC2Cl)Cc1cccc(CO)n1 + Cl (hydrogen chloride): chlorination of a saturated carbon; -30.2
COC(Cc1ccc2c(c1)SCCC2)Cc1cccc(CO)n1 + C (methane) → COC(C)Cc1ccc2c(c1)SCCC2 + Cc1cccc(CO)n1: exchange of groups with methane; 4.9
COC(Cc1ccc2c(c1)SCCC2)Cc1cccc(CO)n1 + ClCl (chlorine) → COC(Cc1cccc(CO)n1)Cc1ccc2c(c1Cl)SCCC2 + Cl (hydrogen chloride): chlorination of the aromatic ring; -28.1
COC(Cc1ccc2c(c1)SCCC2)Cc1cccc(CO)n1 + ClCl (chlorine) → COC(Cc1cccc(CO)n1)Cc1cc2c(cc1Cl)CCCS2 + Cl (hydrogen chloride): chlorination of the aromatic ring; -29.3
COC(Cc1ccc2c(c1)SCCC2)Cc1cccc(CO)n1 → COC(Cc1ccc2c(c1)SCCC2)Cc1cccc(C=O)n1 + [H][H] (hydrogen): loss of hydrogen from the alcohol; 18.8
O=C(CCCl)Oc1ccccc1 → C=CC(=O)Oc1ccccc1 + Cl (hydrogen chloride): loss of hydrogen chloride; 14.0
O=C(CCCl)Oc1ccccc1 + ClCl (chlorine) → O=C(CCCl)Oc1cccc(Cl)c1 + Cl (hydrogen chloride): chlorination of the aromatic ring; -28.8
O=C(CCCl)Oc1ccccc1 + C (methane) → CCCCl + O=COc1ccccc1: exchange of groups with methane; 8.8
O=C(CCCl)Oc1ccccc1 + ClCl (chlorine) → O=C(CC(Cl)Cl)Oc1ccccc1 + Cl (hydrogen chloride): chlorination of a saturated carbon; -26.4
O=C(CCCl)Oc1ccccc1 + O (water) → O=C(CCO)Oc1ccccc1 + Cl (hydrogen chloride): exchange of chlorine for hydroxyl; 3.4
O=C(CCCl)Oc1ccccc1 + ClCl (chlorine) → O=C(CCCl)Oc1ccc(Cl)cc1 + Cl (hydrogen chloride): chlorination of the aromatic ring; -28.6
O=C(CCCl)Oc1ccccc1 + O[N+](=O)[O-] (nitric acid) → O=C(CCCl)Oc1ccc([N+](=O)[O-])cc1 + O (water): nitration of the aromatic ring with nitric acid; -29.7
O=C(CCCl)Oc1ccccc1 + ClCl (chlorine) → O=C(Oc1ccccc1)C(Cl)CCl + Cl (hydrogen chloride): chlorination of a saturated carbon; -25.6
C=CCC=NCBr + ClCl (chlorine) → C=CC(Cl)C=NCBr + Cl (hydrogen chloride): chlorination of a saturated carbon; -28.1
C=CCC=NCBr + C (methane) → C=CC (propene) + CC=NCBr: exchange of groups with methane; 1.5
C=CCC=NCBr + ClCl (chlorine) → C=CCC=NC(Cl)Br + Cl (hydrogen chloride): chlorination of a saturated carbon; -27.9
C=CCC=NCBr + O (water) → CC(O)CC=NCBr: addition of water to the C=C bond; -15.8
C=CCC=NCBr + C=CC=C (1,3-butadiene) → BrCN=CCC1CC=CCC1: Diels-Alder reaction with 1,3-butadiene; -40.6
C=CCC=NCBr + BrBr (bromine) → BrCN=CCC(Br)CBr: addition of bromine to the C=C bond; -29.4
C=CCC=NCBr + N (ammonia) → C=CCC=NCN + Br (hydrogen bromide): exchange of bromine for amino; 1.2
C=CCC=NCBr + Cl (hydrogen chloride) → C=CCC=NCCl + Br (hydrogen bromide): exchange of bromine for chlorine; 2.1